## Computed electron affinities of radicals (isolated molecules, 298.15 K, ±0.02 eV)

{"radical": "[O]c1cccc(OCc2ccccc2)c1", "anion": "[O-]c1cccc(OCc2ccccc2)c1", "electron_affinity_ev": 2.342}
{"radical": "[S]c1cccc(OCC2CC2)c1", "anion": "[S-]c1cccc(OCC2CC2)c1", "electron_affinity_ev": 2.365}
{"radical": "[S]c1cccc(OCc2ccccc2)c1", "anion": "[S-]c1cccc(OCc2ccccc2)c1", "electron_affinity_ev": 2.388}
{"radical": "[S]c1cccc(OCCc2ccccc2)c1", "anion": "[S-]c1cccc(OCCc2ccccc2)c1", "electron_affinity_ev": 2.434}
{"radical": "[O]c1cccc(OCCl)c1", "anion": "[O-]c1cccc(OCCl)c1", "electron_affinity_ev": 2.492}
{"radical": "[S]c1cccc(OCCl)c1", "anion": "[S-]c1cccc(OCCl)c1", "electron_affinity_ev": 2.539}
{"radical": "[S]c1cccc(OCS)c1", "anion": "[S-]c1cccc(OCS)c1", "electron_affinity_ev": 2.550}
{"radical": "[S]COc1cccc(Cc2ccccc2)c1", "anion": "[S-]COc1cccc(Cc2ccccc2)c1", "electron_affinity_ev": 2.553}
{"radical": "[S]c1cccc(OCBr)c1", "anion": "[S-]c1cccc(OCBr)c1", "electron_affinity_ev": 2.568}
{"radical": "[S]COc1cccc(S)c1", "anion": "[S-]COc1cccc(S)c1", "electron_affinity_ev": 2.673}
{"radical": "[S]COc1cccc(Cl)c1", "anion": "[S-]COc1cccc(Cl)c1", "electron_affinity_ev": 2.696}